Calculated conformers (isolated molecules, atoms numbered as in the SMILES, hydrogens last, machine-learned potential, ±0.4 kJ/mol):

**CSCC(=O)OCC(F)(F)F**

conformer,shape,ΔE (kJ/mol)
1,C1-S2-C3-C4 -66°; S2-C3-C4-O5 93°; C3-C4-O6-C7 172°; C4-O6-C7-C8 -98°; O6-C7-C8-F9 59°,0.00
2,C1-S2-C3-C4 -72°; S2-C3-C4-O5 87°; C3-C4-O6-C7 176°; C4-O6-C7-C8 -180°; O6-C7-C8-F9 -60°,0.06
3,C1-S2-C3-C4 69°; S2-C3-C4-O5 -10°; C3-C4-O6-C7 179°; C4-O6-C7-C8 -179°; O6-C7-C8-F9 -60°,4.72
4,C1-S2-C3-C4 -67°; S2-C3-C4-O5 2°; C3-C4-O6-C7 -175°; C4-O6-C7-C8 100°; O6-C7-C8-F9 -58°,4.73
5,C1-S2-C3-C4 -66°; S2-C3-C4-O5 -6°; C3-C4-O6-C7 179°; C4-O6-C7-C8 176°; O6-C7-C8-F9 60°,5.14

**O=C1OC[C@H](C(F)(F)F)[C@H]1O**

conformer,shape,ΔE (kJ/mol)
1,C4-C5-C6-F7 -61°; C5-C10-O11-H16 147°,0.00
2,C4-C5-C6-F7 -179°; C5-C10-O11-H16 169°,5.61

**O=C1OC[C@H](C(F)(F)F)[C@@H]1O**

conformer,shape,ΔE (kJ/mol)
1,C4-C5-C6-F7 175°; C5-C10-O11-H16 -138°; hydrogen bond O11-H···O1 2.29 Å,0.00
2,C4-C5-C6-F7 69°; C5-C10-O11-H16 -171°,6.87

**Cc1ccc(NS(=O)(=O)[C@H]2CCCSCC2)cc1**

conformer,shape,ΔE (kJ/mol)
1,C4-C5-N6-S7 -128°; C5-N6-S7-O8 167°; N6-S7-C10-C11 60°,0.00
2,C4-C5-N6-S7 -129°; C5-N6-S7-O8 -65°; N6-S7-C10-C11 61°,4.82
3,C4-C5-N6-S7 -99°; C5-N6-S7-O8 -160°; N6-S7-C10-C11 62°,9.89
4,C4-C5-N6-S7 127°; C5-N6-S7-O8 63°; N6-S7-C10-C11 171°,12.15
5,C4-C5-N6-S7 -135°; C5-N6-S7-O8 171°; N6-S7-C10-C11 49°,12.31

**CC(C)(C)[C@H](O)/C=C\c1ccc(N)cc1**

conformer,shape,ΔE (kJ/mol)
1,C1-C2-C5-O6 62°; C2-C5-O6-H26 -124°; C2-C5-C7-C8 -147°; C7-C8-C9-C10 153°; C11-C12-N13-H31 26°,0.00
2,C1-C2-C5-O6 -177°; C2-C5-O6-H26 -123°; C2-C5-C7-C8 -147°; C7-C8-C9-C10 152°; C11-C12-N13-H31 -27°,0.02
3,C1-C2-C5-O6 -57°; C2-C5-O6-H26 -130°; C2-C5-C7-C8 -144°; C7-C8-C9-C10 150°; C11-C12-N13-H31 -157°,0.09

**C#CCc1cc(OC(C)=O)[nH]n1**

conformer,shape,ΔE (kJ/mol)
1,C2-C3-C4-C5 -34°; C5-C6-O7-C8 178°; C6-O7-C8-C9 180°; hydrogen bond N11-H···O10 2.08 Å,0.00
2,C2-C3-C4-C5 8°; C5-C6-O7-C8 -179°; C6-O7-C8-C9 180°; hydrogen bond N11-H···O10 2.08 Å,0.30
3,C2-C3-C4-C5 -45°; C5-C6-O7-C8 -8°; C6-O7-C8-C9 180°,6.79
4,C2-C3-C4-C5 40°; C5-C6-O7-C8 -81°; C6-O7-C8-C9 -1°,22.37
5,C2-C3-C4-C5 -29°; C5-C6-O7-C8 -81°; C6-O7-C8-C9 -2°,23.21